Reaction energies, calculated (isolated molecules, 298.15 K, ±2 to 5 kJ/mol)

reaction: ΔH (kJ/mol), ΔG (kJ/mol)
C#Cc1cc(C)cc(C(=O)O)c1 + C (methane) ⇌ C#C (acetylene) + Cc1cc(C)cc(C(=O)O)c1: 31.9, 29.1
C#Cc1cc(C)cc(C(=O)O)c1 + O[N+](=O)[O-] (nitric acid) ⇌ C#Cc1cc(C)cc(C(=O)O)c1[N+](=O)[O-] + O (water): -84.8, -78.7
C#Cc1cc(C)cc(C(=O)O)c1 + CN (methylamine) ⇌ C#Cc1cc(C)cc(C(=O)NC)c1 + O (water): -24.7, -22.3
C#Cc1cc(C)cc(C(=O)O)c1 + C (methane) ⇌ C#Cc1cc(C)cc(C)c1 + O=CO (formic acid): 40.4, 28.9
COC1CCCC1S(C)(=O)=O + ClCl (chlorine) ⇌ COC1CCCC1S(=O)(=O)CCl + Cl (hydrogen chloride): -94.5, -91.2
COC1CCCC1S(C)(=O)=O + ClCl (chlorine) ⇌ COC1CC(Cl)CC1S(C)(=O)=O + Cl (hydrogen chloride): -124.7, -123.4
OC1CC1c1ccc(Cl)cc1 + O[N+](=O)[O-] (nitric acid) ⇌ O=[N+]([O-])c1cc(Cl)ccc1C1CC1O + O (water): -117.1, -109.6
OC1CC1c1ccc(Cl)cc1 + [H][H] (hydrogen) ⇌ CC(O)Cc1ccc(Cl)cc1: -166.8, -133.6
OC1CC1c1ccc(Cl)cc1 + ClCl (chlorine) ⇌ OC1CC1(Cl)c1ccc(Cl)cc1 + Cl (hydrogen chloride): -116.2, -113.7
OC1CC1c1ccc(Cl)cc1 ⇌ Clc1ccc(C2C=C2)cc1 + O (water): 146.3, 97.1
CNc1cc(Cl)c(COC=NC2CCCC2)nc1N(C)CC(C)=O + [H][H] (hydrogen) ⇌ CNc1cc(Cl)c(COCNC2CCCC2)nc1N(C)CC(C)=O: -67.5, -26.8
CNc1cc(Cl)c(COC=NC2CCCC2)nc1N(C)CC(C)=O + O (water) ⇌ CNc1cc(Cl)c(COC=NC2CCCC2)nc1N(C)CC(C)(O)O: -24.0, 28.9
CNc1cc(Cl)c(COC=NC2CCCC2)nc1N(C)CC(C)=O + CN (methylamine) ⇌ CN=C(C)CN(C)c1nc(COC=NC2CCCC2)c(Cl)cc1NC + O (water): -3.9, 1.8
CNc1cc(Cl)c(COC=NC2CCCC2)nc1N(C)CC(C)=O + CO (methanol) ⇌ CNc1cc(Cl)c(COC=NC2CCCC2)nc1N(C)CC(C)(O)OC: -23.5, 39.7
NC(N)c1ccccc1 + ClCl (chlorine) ⇌ NC(N)c1cccc(Cl)c1 + Cl (hydrogen chloride): -123.9, -121.6
NC(N)c1ccccc1 + O[N+](=O)[O-] (nitric acid) ⇌ NC(N)c1ccc([N+](=O)[O-])cc1 + O (water): -129.1, -123.6
NC(N)c1ccccc1 + ClCl (chlorine) ⇌ NC(N)c1ccc(Cl)cc1 + Cl (hydrogen chloride): -123.5, -121.6
NC(N)c1ccccc1 + C (methane) ⇌ Cc1ccccc1 (toluene) + NCN: 22.5, 12.4
Cc1cccc(C(=O)NCCN)c1 + O (water) ⇌ Cc1cccc(C(=O)O)c1 + NCCN: 27.9, 21.9
Cc1cccc(C(=O)NCCN)c1 + O[N+](=O)[O-] (nitric acid) ⇌ Cc1ccc([N+](=O)[O-])c(C(=O)NCCN)c1 + O (water): -110.0, -102.7
Cc1cccc(C(=O)NCCN)c1 + ClCl (chlorine) ⇌ Cc1cccc(C(=O)NCCN)c1Cl + Cl (hydrogen chloride): -113.2, -107.8
Cc1cccc(C(=O)NCCN)c1 + O[N+](=O)[O-] (nitric acid) ⇌ Cc1cc(C(=O)NCCN)ccc1[N+](=O)[O-] + O (water): -118.7, -109.2
C(#Cc1cccs1)Cc1ccco1 + C (methane) ⇌ C#Cc1cccs1 (2-ethynylthiophene) + CCc1ccco1 (2-ethylfuran): 19.4, 10.3
C(#Cc1cccs1)Cc1ccco1 + ClCl (chlorine) ⇌ Clc1ccsc1C#CCc1ccco1 + Cl (hydrogen chloride): -121.3, -117.9
C(#Cc1cccs1)Cc1ccco1 + O[N+](=O)[O-] (nitric acid) ⇌ O=[N+]([O-])c1coc(CC#Cc2cccs2)c1 + O (water): -114.5, -107.3
C(#Cc1cccs1)Cc1ccco1 + ClCl (chlorine) ⇌ Clc1csc(C#CCc2ccco2)c1 + Cl (hydrogen chloride): -118.1, -115.0
O=C(Nc1ccncc1)C(C(=O)C1CCCC1)c1ccccc1 + O (water) ⇌ O=C(Nc1ccncc1)C(c1ccccc1)C(O)(O)C1CCCC1: -33.1, 19.0
O=C(Nc1ccncc1)C(C(=O)C1CCCC1)c1ccccc1 + C#N (hydrogen cyanide) ⇌ N#CC(O)(C1CCCC1)C(C(=O)Nc1ccncc1)c1ccccc1: -53.5, -2.2
O=C(Nc1ccncc1)C(C(=O)C1CCCC1)c1ccccc1 + O[N+](=O)[O-] (nitric acid) ⇌ O=C(Nc1ccncc1)C(C(=O)C1CCCC1)c1ccccc1[N+](=O)[O-] + O (water): -119.3, -108.6
O=C(Nc1ccncc1)C(C(=O)C1CCCC1)c1ccccc1 + C (methane) ⇌ CC(C(=O)C1CCCC1)c1ccccc1 + O=CNc1ccncc1: 41.1, 26.4
C=CCNCC=C + C (methane) ⇌ C=C (ethylene) + C=CCNCC: 19.6, 16.2
C=CCNCC=C + O (water) ⇌ C=CCNCC(C)O: -62.9, -14.4
C=CCNCC=C + BrBr (bromine) ⇌ C=CCNCC(Br)CBr: -126.7, -77.6
C=CCNCC=C + ClCl (chlorine) ⇌ C=CCNC(Cl)C=C + Cl (hydrogen chloride): -142.4, -138.0
CC(C)(C)c1nccn1C(F)F + ClCl (chlorine) ⇌ CC(C)(C)c1nc(Cl)cn1C(F)F + Cl (hydrogen chloride): -115.2, -113.4
CC(C)(C)c1nccn1C(F)F + O[N+](=O)[O-] (nitric acid) ⇌ CC(C)(C)c1nc([N+](=O)[O-])cn1C(F)F + O (water): -114.6, -109.0
CC(C)(C)c1nccn1C(F)F + ClCl (chlorine) ⇌ CC(C)(C)c1ncc(Cl)n1C(F)F + Cl (hydrogen chloride): -98.5, -96.5
CC(C)(C)c1nccn1C(F)F + ClCl (chlorine) ⇌ CC(C)(CCl)c1nccn1C(F)F + Cl (hydrogen chloride): -117.7, -114.1
COc1ccc(CC(O)C(O)C2CC2)cc1 + [H][H] (hydrogen) ⇌ CCCC(O)C(O)Cc1ccc(OC)cc1: -149.6, -117.5
COc1ccc(CC(O)C(O)C2CC2)cc1 + ClCl (chlorine) ⇌ COc1ccc(CC(O)C(O)C2(Cl)CC2)cc1 + Cl (hydrogen chloride): -125.8, -120.5
COc1ccc(CC(O)C(O)C2CC2)cc1 ⇌ COc1ccc(CC(=O)C(O)C2CC2)cc1 + [H][H] (hydrogen): 64.2, 28.7
COc1ccc(CC(O)C(O)C2CC2)cc1 + C (methane) ⇌ COc1ccc(CC(C)O)cc1 + OCC1CC1 (hydroxymethylcyclopropane): 30.1, 17.2
NCCCCCCCO + ClCl (chlorine) ⇌ NCCCCCC(Cl)CO + Cl (hydrogen chloride): -142.3, -128.1
NCCCCCCCO + C (methane) ⇌ CCCCCCCN + CO (methanol): 22.1, 13.8
NCCCCCCCO ⇌ C=CCCCCCN + O (water): 33.7, -12.4
NCCCCCCCO + C (methane) ⇌ CCCCN + CCCCO (1-butanol): 10.7, 2.2